Calculated vibrations (isolated molecules, harmonic)

**NC(=O)[C@@H]1CCN[C@](O)(/C=N/COc2ccc(Cl)c3nnoc23)C1, C14H16ClN5O4**

Vibrational wavenumbers, cm⁻¹: 11, 17, 18, 26, 57, 70, 104, 117, 159, 168, 171, 180, 199, 209, 218, 238, 243, 289, 301, 321, 334, 353, 366, 374, 423, 439, 474, 508, 511, 534, 540, 544, 565, 580, 590, 594, 605, 631, 659, 667, 722, 736, 767, 769, 814, 838, 846, 857, 903, 918, 943, 955, 959, 974, 988, 990, 1018, 1038, 1058, 1075, 1090, 1120, 1120, 1128, 1138, 1162, 1173, 1217, 1242, 1253, 1256, 1275, 1284, 1298, 1308, 1320, 1322, 1343, 1347, 1369, 1377, 1385, 1412, 1415, 1437, 1446, 1478, 1493, 1495, 1498, 1514, 1521, 1540, 1626, 1637, 1656, 1738, 1762, 2997, 3044, 3048, 3056, 3083, 3091, 3103, 3108, 3113, 3140, 3203, 3220, 3501, 3608, 3710, 3752
Zero-point energy: 8.403 eV
Entropy at 298.15 K (vibrations below 60 cm^-1 counted as 60): 640.5 J/(mol K)
Rotational constants (GHz): 0.362, 0.115, 0.107

**NC(=O)[C@@H]1CCN[C@@](Oc2ccoc2)(B(O)O)[C@@]1(F)C=O, C11H14BFN2O6**

Vibrational wavenumbers, cm⁻¹: 34, 43, 53, 64, 79, 89, 103, 120, 157, 159, 204, 215, 221, 243, 273, 298, 306, 313, 329, 346, 352, 387, 423, 456, 497, 505, 513, 544, 576, 585, 600, 607, 643, 652, 669, 684, 697, 731, 745, 755, 783, 840, 846, 860, 880, 900, 924, 957, 982, 1000, 1017, 1030, 1042, 1048, 1053, 1078, 1088, 1108, 1130, 1149, 1162, 1174, 1215, 1222, 1243, 1254, 1278, 1302, 1324, 1364, 1378, 1380, 1382, 1399, 1401, 1425, 1449, 1490, 1502, 1506, 1544, 1630, 1638, 1768, 1778, 2985, 3042, 3076, 3101, 3111, 3137, 3266, 3292, 3328, 3467, 3585, 3718, 3836, 3861
Zero-point energy: 7.253 eV
Entropy at 298.15 K (vibrations below 60 cm^-1 counted as 60): 598.6 J/(mol K)
Rotational constants (GHz): 0.645, 0.212, 0.209

**NC(=O)[C@@H]1CCN[C@](Oc2ccoc2)(B(O)O)[C@@]1(F)C=O, C11H14BFN2O6**

Vibrational wavenumbers, cm⁻¹: 24, 42, 52, 69, 78, 92, 122, 143, 152, 165, 192, 217, 231, 257, 282, 292, 307, 317, 341, 346, 378, 393, 422, 435, 442, 531, 544, 556, 585, 604, 610, 625, 635, 652, 707, 719, 725, 735, 741, 748, 772, 787, 835, 859, 876, 886, 892, 932, 959, 1006, 1024, 1027, 1051, 1052, 1077, 1087, 1091, 1116, 1143, 1164, 1173, 1198, 1219, 1244, 1261, 1269, 1286, 1306, 1324, 1364, 1378, 1386, 1395, 1411, 1417, 1422, 1462, 1490, 1516, 1522, 1547, 1634, 1638, 1761, 1774, 2994, 3018, 3055, 3066, 3105, 3119, 3264, 3291, 3311, 3587, 3608, 3688, 3722, 3845
Zero-point energy: 7.267 eV
Entropy at 298.15 K (vibrations below 60 cm^-1 counted as 60): 593.7 J/(mol K)
Rotational constants (GHz): 0.475, 0.257, 0.210